Tautomeric equilibria, calculated (isolated molecules, 298.15 K, ±0.03 eV):

tautomer A	tautomer B	ΔH (A to B) (eV)	ΔG (A to B) (eV)
O=[N+]([O-])c1ccc(C=CC=CO)cc1	O=CCC=Cc1ccc([N+](=O)[O-])cc1	-0.108	-0.123